Computed proton affinities (gas phase, 298.15 K, from a machine-learned potential, ±2 kJ/mol)

CC(CCC(=O)c1cnsn1)C1CCC1:

ion formed,atom,proton affinity (kJ/mol)
CC(CCC(=[OH+])c1cnsn1)C1CCC1,O,838
CC(CCC(=O)c1cns[nH+]1)C1CCC1,N,830
CC(CCC(=O)c1c[nH+]sn1)C1CCC1,N,826

CCC1CCCCSC1:

ion formed,atom,proton affinity (kJ/mol)
CCC1CCCC[SH+]C1,S,864

CCc1cc2c(C#N)c(C(N)=O)ccc2cc1C(=O)O:

ion formed,atom,proton affinity (kJ/mol)
CCc1cc2c(C#N)c(C(N)=[OH+])ccc2cc1C(=O)O,O,878
CCc1cc2c(C#N)c(C(N)=O)ccc2cc1C(O)=[OH+],O,822

C#CCOC(=O)CC#C:

ion formed,atom,proton affinity (kJ/mol)
C#CCOC(=[OH+])CC#C,O,832
C#CC[OH+]C(=O)CC#C,O,754

NCc1cc[nH]n1:

ion formed,atom,proton affinity (kJ/mol)
[NH3+]Cc1cc[nH]n1,N,946
NCc1cc[nH][nH+]1,N,939

O=C(O)c1cccc2cc(C3CC3)[nH]c12:

ion formed,atom,proton affinity (kJ/mol)
OC(=[OH+])c1cccc2cc(C3CC3)[nH]c12,O,851

O=[N+]([O-])CNc1cccc(C(F)(F)F)c1:

ion formed,atom,proton affinity (kJ/mol)
O=[N+]([O-])C[NH2+]c1cccc(C(F)(F)F)c1,N,816

CNc1ccc(F)c2cnnnc12:

ion formed,atom,proton affinity (kJ/mol)
CNc1ccc(F)c2cn[nH+]nc12,N,937
CNc1ccc(F)c2c[nH+]nnc12,N,925
CNc1ccc(F)c2cnn[nH+]c12,N,879
C[NH2+]c1ccc(F)c2cnnnc12,N,877

CCOCCONC1CCCCS1:

ion formed,atom,proton affinity (kJ/mol)
CCOCCO[NH2+]C1CCCCS1,N,962
CCOCCONC1CCCC[SH+]1,S,873
CCOCC[OH+]NC1CCCCS1,O,858

CCc1cnc(CC)cn1:

ion formed,atom,proton affinity (kJ/mol)
CCc1c[nH+]c(CC)cn1,N,920

COc1cccc(C)c1:

ion formed,atom,proton affinity (kJ/mol)
C[OH+]c1cccc(C)c1,O,792